Isomers of C5H12O3 (computed, isolated molecules, 298.15 K, ±1.5 kJ/mol):

| isomer | enthalpy above the lowest of these (kJ/mol) |
| --- | --- |
| CC(O)(O)CCCO | 0 |
| CC[C@@H](O)[C@H](O)CO | 35 |
| OCCC(O)CCO | 48 |
| COCCOCOC | 167 |